# Calculated electron affinities of radicals (gas phase, 298.15 K, machine-learned potential, ±2 kJ/mol)

radical: anion, electron affinity (kJ/mol)
O=C[CH]CCc1ccc(Cl)cc1: O=C[CH-]CCc1ccc(Cl)cc1, 203.4
[C]#CC(CCBr)CC1CC1: [C-]#CC(CCBr)CC1CC1, 312.6
[C]#CC(CCCC)CN(C)C: [C-]#CC(CCCC)CN(C)C, 291.8
[C]#CC(CCCO)CN(C)C: [C-]#CC(CCCO)CN(C)C, 313.5
C#CC(CCC[O])CN(C)C: C#CC(CCC[O-])CN(C)C, 214.5